**Conformers (computed, isolated molecules, atoms numbered as in the SMILES, hydrogens last, ±0.004 eV)**

**FC(F)CCCc1ccco1**

| conformer | shape | energy above the lowest (eV) |
| --- | --- | --- |
| 1 | F1-C2-C4-C5 -180°; C2-C4-C5-C6 -178°; C4-C5-C6-C7 62°; C5-C6-C7-C8 -114° | 0.000 |
| 2 | F1-C2-C4-C5 173°; C2-C4-C5-C6 59°; C4-C5-C6-C7 54°; C5-C6-C7-C8 -120° | 0.013 |
| 3 | F1-C2-C4-C5 64°; C2-C4-C5-C6 84°; C4-C5-C6-C7 -60°; C5-C6-C7-C8 116° | 0.017 |
| 4 | F1-C2-C4-C5 62°; C2-C4-C5-C6 178°; C4-C5-C6-C7 178°; C5-C6-C7-C8 114° | 0.029 |
| 5 | F1-C2-C4-C5 -178°; C2-C4-C5-C6 -177°; C4-C5-C6-C7 63°; C5-C6-C7-C8 89° | 0.032 |

**FC(F)CCCc1ccncc1**

| conformer | shape | energy above the lowest (eV) |
| --- | --- | --- |
| 1 | F1-C2-C4-C5 -62°; C2-C4-C5-C6 -180°; C4-C5-C6-C7 64°; C5-C6-C7-C8 -104° | 0.000 |
| 2 | F1-C2-C4-C5 -64°; C2-C4-C5-C6 -180°; C4-C5-C6-C7 179°; C5-C6-C7-C8 -95° | 0.010 |
| 3 | F1-C2-C4-C5 -52°; C2-C4-C5-C6 -72°; C4-C5-C6-C7 -60°; C5-C6-C7-C8 -71° | 0.016 |
| 4 | F1-C2-C4-C5 -59°; C2-C4-C5-C6 -82°; C4-C5-C6-C7 65°; C5-C6-C7-C8 -116° | 0.046 |
| 5 | F1-C2-C4-C5 59°; C2-C4-C5-C6 179°; C4-C5-C6-C7 180°; C5-C6-C7-C8 -179° | 0.050 |

**FCCCCCc1ccccc1**

| conformer | shape | energy above the lowest (eV) |
| --- | --- | --- |
| 1 | F1-C2-C3-C4 -62°; C2-C3-C4-C5 178°; C3-C4-C5-C6 -179°; C4-C5-C6-C7 -64°; C5-C6-C7-C8 -74° | 0.000 |
| 2 | F1-C2-C3-C4 -62°; C2-C3-C4-C5 -180°; C3-C4-C5-C6 -179°; C4-C5-C6-C7 180°; C5-C6-C7-C8 -88° | 0.007 |
| 3 | F1-C2-C3-C4 179°; C2-C3-C4-C5 175°; C3-C4-C5-C6 63°; C4-C5-C6-C7 60°; C5-C6-C7-C8 -109° | 0.020 |
| 4 | F1-C2-C3-C4 59°; C2-C3-C4-C5 65°; C3-C4-C5-C6 176°; C4-C5-C6-C7 180°; C5-C6-C7-C8 -88° | 0.023 |
| 5 | F1-C2-C3-C4 59°; C2-C3-C4-C5 62°; C3-C4-C5-C6 177°; C4-C5-C6-C7 -65°; C5-C6-C7-C8 -73° | 0.024 |